Conformers, computed (gas phase, atoms numbered as in the SMILES, hydrogens last, ±0.1 kcal/mol):

**C=C[C@@H](O/C=C\C(C)=O)c1ccc(Cl)cc1**

| conformer | shape | ΔE (kcal/mol) |
| --- | --- | --- |
| 1 | C1-C2-C3-O4 -3°; C2-C3-O4-C5 -173°; C3-O4-C5-C6 -178°; C5-C6-C7-C8 0°; C2-C3-C10-C11 107° | 0.00 |
| 2 | C1-C2-C3-O4 122°; C2-C3-O4-C5 -70°; C3-O4-C5-C6 179°; C5-C6-C7-C8 -2°; C2-C3-C10-C11 79° | 0.06 |
| 3 | C1-C2-C3-O4 121°; C2-C3-O4-C5 -68°; C3-O4-C5-C6 178°; C5-C6-C7-C8 0°; C2-C3-C10-C11 90° | 0.12 |
| 4 | C1-C2-C3-O4 121°; C2-C3-O4-C5 -173°; C3-O4-C5-C6 -179°; C5-C6-C7-C8 -1°; C2-C3-C10-C11 -81° | 0.27 |

**C=C[C@@H](O/C=C/C(C)=O)c1ccc([N+](=O)[O-])cc1**

| conformer | shape | ΔE (kcal/mol) |
| --- | --- | --- |
| 1 | C1-C2-C3-O4 -132°; C2-C3-O4-C5 -163°; C3-O4-C5-C6 -4°; C5-C6-C7-C8 176°; C2-C3-C10-C11 94° | 0.00 |
| 2 | C1-C2-C3-O4 124°; C2-C3-O4-C5 -166°; C3-O4-C5-C6 -3°; C5-C6-C7-C8 177°; C2-C3-C10-C11 88° | 0.07 |
| 3 | C1-C2-C3-O4 124°; C2-C3-O4-C5 -165°; C3-O4-C5-C6 -1°; C5-C6-C7-C8 2°; C2-C3-C10-C11 93° | 0.21 |
| 4 | C1-C2-C3-O4 128°; C2-C3-O4-C5 -77°; C3-O4-C5-C6 0°; C5-C6-C7-C8 -1°; C2-C3-C10-C11 69° | 0.65 |
| 5 | C1-C2-C3-O4 132°; C2-C3-O4-C5 -77°; C3-O4-C5-C6 1°; C5-C6-C7-C8 -178°; C2-C3-C10-C11 -107° | 0.74 |

**C=C[C@@H](O/C=C\C(C)=O)c1ccc([N+](=O)[O-])cc1**

| conformer | shape | ΔE (kcal/mol) |
| --- | --- | --- |
| 1 | C1-C2-C3-O4 122°; C2-C3-O4-C5 -69°; C3-O4-C5-C6 180°; C5-C6-C7-C8 -1°; C2-C3-C10-C11 71° | 0.00 |
| 2 | C1-C2-C3-O4 -2°; C2-C3-O4-C5 -171°; C3-O4-C5-C6 -173°; C5-C6-C7-C8 -1°; C2-C3-C10-C11 108° | 0.30 |
| 3 | C1-C2-C3-O4 122°; C2-C3-O4-C5 -170°; C3-O4-C5-C6 -178°; C5-C6-C7-C8 0°; C2-C3-C10-C11 86° | 0.41 |
| 4 | C1-C2-C3-O4 123°; C2-C3-O4-C5 -172°; C3-O4-C5-C6 -180°; C5-C6-C7-C8 -2°; C2-C3-C10-C11 92° | 0.45 |

**C=C[C@@H](O/C=C/C(C)C)N(C)C**

| conformer | shape | ΔE (kcal/mol) |
| --- | --- | --- |
| 1 | C1-C2-C3-O4 0°; C2-C3-O4-C5 -82°; C3-O4-C5-C6 175°; C5-C6-C7-C8 -121°; C2-C3-N10-C11 171° | 0.00 |
| 2 | C1-C2-C3-O4 145°; C2-C3-O4-C5 -78°; C3-O4-C5-C6 5°; C5-C6-C7-C8 -118°; C2-C3-N10-C11 -57° | 0.38 |
| 3 | C1-C2-C3-O4 137°; C2-C3-O4-C5 -162°; C3-O4-C5-C6 -6°; C5-C6-C7-C8 118°; C2-C3-N10-C11 -53° | 0.85 |
| 4 | C1-C2-C3-O4 143°; C2-C3-O4-C5 -78°; C3-O4-C5-C6 5°; C5-C6-C7-C8 2°; C2-C3-N10-C11 174° | 1.08 |
| 5 | C1-C2-C3-O4 137°; C2-C3-O4-C5 -172°; C3-O4-C5-C6 168°; C5-C6-C7-C8 2°; C2-C3-N10-C11 73° | 1.12 |

**C=C[C@@H](O/C=C\C(C)C)N(C)C**

| conformer | shape | ΔE (kcal/mol) |
| --- | --- | --- |
| 1 | C1-C2-C3-O4 2°; C2-C3-O4-C5 -85°; C3-O4-C5-C6 172°; C5-C6-C7-C8 101°; C2-C3-N10-C11 171° | 0.00 |
| 2 | C1-C2-C3-O4 136°; C2-C3-O4-C5 -171°; C3-O4-C5-C6 168°; C5-C6-C7-C8 -118°; C2-C3-N10-C11 -53° | 1.30 |
| 3 | C1-C2-C3-O4 -149°; C2-C3-O4-C5 -78°; C3-O4-C5-C6 158°; C5-C6-C7-C8 -134°; C2-C3-N10-C11 166° | 1.49 |
| 4 | C1-C2-C3-O4 17°; C2-C3-O4-C5 66°; C3-O4-C5-C6 155°; C5-C6-C7-C8 119°; C2-C3-N10-C11 174° | 2.47 |
| 5 | C1-C2-C3-O4 109°; C2-C3-O4-C5 64°; C3-O4-C5-C6 -157°; C5-C6-C7-C8 -138°; C2-C3-N10-C11 54° | 2.60 |

**C=C[C@@H](O/C=C/C(F)(F)F)C(C)=O**

| conformer | shape | ΔE (kcal/mol) |
| --- | --- | --- |
| 1 | C1-C2-C3-O4 -4°; C2-C3-O4-C5 -169°; C3-O4-C5-C6 -2°; C5-C6-C7-F8 120°; C2-C3-C11-C12 -89° | 0.00 |
| 2 | C1-C2-C3-O4 -6°; C2-C3-O4-C5 -82°; C3-O4-C5-C6 6°; C5-C6-C7-F8 0°; C2-C3-C11-C12 -101° | 0.85 |
| 3 | C1-C2-C3-O4 141°; C2-C3-O4-C5 -171°; C3-O4-C5-C6 -1°; C5-C6-C7-F8 120°; C2-C3-C11-C12 -80° | 0.91 |
| 4 | C1-C2-C3-O4 -5°; C2-C3-O4-C5 -78°; C3-O4-C5-C6 176°; C5-C6-C7-F8 2°; C2-C3-C11-C12 -100° | 1.50 |
| 5 | C1-C2-C3-O4 131°; C2-C3-O4-C5 -171°; C3-O4-C5-C6 2°; C5-C6-C7-F8 121°; C2-C3-C11-C12 83° | 2.38 |